Conformers, computed (gas phase, atoms numbered as in the SMILES, hydrogens last, from a machine-learned potential, ±0.004 eV):

CC(=O)N[C@H]1C(=O)N[C@@H]1c1ccc(Cl)cc1:

{"conformer": "1", "shape": "C1-C2-N4-C5 -175°; C2-N4-C5-C6 -164°; N8-C9-C10-C11 167°", "energy_above_the_lowest_ev": 0.000}
{"conformer": "2", "shape": "C1-C2-N4-C5 -173°; C2-N4-C5-C6 -166°; N8-C9-C10-C11 -16°", "energy_above_the_lowest_ev": 0.002}
{"conformer": "3", "shape": "C1-C2-N4-C5 172°; C2-N4-C5-C6 -44°; N8-C9-C10-C11 -23°", "energy_above_the_lowest_ev": 0.035}

O=C(O)C/C=C/C=C/C(F)(F)F:

{"conformer": "1", "shape": "O1-C2-O3-H13 0°; O1-C2-C4-C5 11°; C2-C4-C5-C6 129°; C5-C6-C7-C8 180°; C7-C8-C9-F10 -123°", "energy_above_the_lowest_ev": 0.000}
{"conformer": "2", "shape": "O1-C2-O3-H13 0°; O1-C2-C4-C5 124°; C2-C4-C5-C6 -118°; C5-C6-C7-C8 -180°; C7-C8-C9-F10 -121°", "energy_above_the_lowest_ev": 0.018}
{"conformer": "3", "shape": "O1-C2-O3-H13 -1°; O1-C2-C4-C5 -22°; C2-C4-C5-C6 -2°; C5-C6-C7-C8 179°; C7-C8-C9-F10 119°", "energy_above_the_lowest_ev": 0.058}
{"conformer": "4", "shape": "O1-C2-O3-H13 0°; O1-C2-C4-C5 -8°; C2-C4-C5-C6 -128°; C5-C6-C7-C8 -34°; C7-C8-C9-F10 0°", "energy_above_the_lowest_ev": 0.119}
{"conformer": "5", "shape": "O1-C2-O3-H13 0°; O1-C2-C4-C5 -9°; C2-C4-C5-C6 -131°; C5-C6-C7-C8 33°; C7-C8-C9-F10 -121°", "energy_above_the_lowest_ev": 0.128}

O=C(O)C/C=C\C=C/C(F)(F)F:

{"conformer": "1", "shape": "O1-C2-O3-H13 -1°; O1-C2-C4-C5 -11°; C2-C4-C5-C6 -142°; C5-C6-C7-C8 -177°; C7-C8-C9-F10 -60°", "energy_above_the_lowest_ev": 0.000}
{"conformer": "2", "shape": "O1-C2-O3-H13 2°; O1-C2-C4-C5 -103°; C2-C4-C5-C6 83°; C5-C6-C7-C8 179°; C7-C8-C9-F10 -179°", "energy_above_the_lowest_ev": 0.003}
{"conformer": "3", "shape": "O1-C2-O3-H13 2°; O1-C2-C4-C5 -99°; C2-C4-C5-C6 83°; C5-C6-C7-C8 177°; C7-C8-C9-F10 -9°", "energy_above_the_lowest_ev": 0.028}
{"conformer": "4", "shape": "O1-C2-O3-H13 0°; O1-C2-C4-C5 -7°; C2-C4-C5-C6 -139°; C5-C6-C7-C8 -57°; C7-C8-C9-F10 -134°", "energy_above_the_lowest_ev": 0.121}
{"conformer": "5", "shape": "O1-C2-O3-H13 -1°; O1-C2-C4-C5 13°; C2-C4-C5-C6 125°; C5-C6-C7-C8 -72°; C7-C8-C9-F10 -157°", "energy_above_the_lowest_ev": 0.150}

C#Cc1cc(CN)ccc1OC(C)=O:

{"conformer": "1", "shape": "C4-C5-C6-N7 -140°; C5-C6-N7-H19 66°; C9-C10-O11-C12 -105°; C10-O11-C12-C13 -173°", "energy_above_the_lowest_ev": 0.000}
{"conformer": "2", "shape": "C4-C5-C6-N7 -141°; C5-C6-N7-H19 68°; C9-C10-O11-C12 105°; C10-O11-C12-C13 174°", "energy_above_the_lowest_ev": 0.002}
{"conformer": "3", "shape": "C4-C5-C6-N7 87°; C5-C6-N7-H19 57°; C9-C10-O11-C12 106°; C10-O11-C12-C13 173°", "energy_above_the_lowest_ev": 0.010}
{"conformer": "4", "shape": "C4-C5-C6-N7 86°; C5-C6-N7-H19 58°; C9-C10-O11-C12 -106°; C10-O11-C12-C13 -173°", "energy_above_the_lowest_ev": 0.015}
{"conformer": "5", "shape": "C4-C5-C6-N7 140°; C5-C6-N7-H19 175°; C9-C10-O11-C12 -106°; C10-O11-C12-C13 7°", "energy_above_the_lowest_ev": 0.152}